Computed conformers (isolated molecules, atoms numbered as in the SMILES, hydrogens last, ±0.4 kJ/mol):

**Nc1ccccc1/C=C(/NC(=O)c1ccccc1)c1ccccc1**

{"conformer": "1", "shape": "H25-N1-C2-C3 -30°; C6-C7-C8-C9 -51°; C8-C9-N10-C11 -2°; C9-N10-C11-O12 2°; N10-C11-C13-C14 -158°", "energy_above_the_lowest_kj_per_mol": 0.0}
{"conformer": "2", "shape": "H25-N1-C2-C3 162°; C6-C7-C8-C9 -121°; C8-C9-N10-C11 13°; C9-N10-C11-O12 -3°; N10-C11-C13-C14 161°", "energy_above_the_lowest_kj_per_mol": 4.4}
{"conformer": "3", "shape": "H25-N1-C2-C3 17°; C6-C7-C8-C9 -49°; C8-C9-N10-C11 41°; C9-N10-C11-O12 -158°; N10-C11-C13-C14 -144°", "energy_above_the_lowest_kj_per_mol": 14.1}

**Nc1ccccc1/C=C(\NC(=O)c1ccccc1)c1ccccc1**

{"conformer": "1", "shape": "H25-N1-C2-C3 -146°; C6-C7-C8-C9 -125°; C8-C9-N10-C11 134°; C9-N10-C11-O12 4°; N10-C11-C13-C14 -158°", "energy_above_the_lowest_kj_per_mol": 0.0}
{"conformer": "2", "shape": "H25-N1-C2-C3 13°; C6-C7-C8-C9 -61°; C8-C9-N10-C11 -55°; C9-N10-C11-O12 0°; N10-C11-C13-C14 -26°", "energy_above_the_lowest_kj_per_mol": 2.8}
{"conformer": "3", "shape": "H25-N1-C2-C3 13°; C6-C7-C8-C9 -59°; C8-C9-N10-C11 -53°; C9-N10-C11-O12 3°; N10-C11-C13-C14 32°", "energy_above_the_lowest_kj_per_mol": 5.4}
{"conformer": "4", "shape": "H25-N1-C2-C3 -20°; C6-C7-C8-C9 48°; C8-C9-N10-C11 -136°; C9-N10-C11-O12 -11°; N10-C11-C13-C14 -24°", "energy_above_the_lowest_kj_per_mol": 5.7}
{"conformer": "5", "shape": "H25-N1-C2-C3 22°; C6-C7-C8-C9 -64°; C8-C9-N10-C11 -136°; C9-N10-C11-O12 -3°; N10-C11-C13-C14 19°", "energy_above_the_lowest_kj_per_mol": 9.3}

**COB(O)c1c(Br)cc(NC(=O)O)cc1CO**

{"conformer": "1", "shape": "C1-O2-B3-O4 -172°; O2-B3-O4-H21 169°; O2-B3-C5-C6 61°; C8-C9-N10-C11 173°; C9-N10-C11-O12 1°; hydrogen bond O4-H···O17 2.00 Å", "energy_above_the_lowest_kj_per_mol": 0.0}
{"conformer": "2", "shape": "C1-O2-B3-O4 179°; O2-B3-O4-H21 -2°; O2-B3-C5-C6 78°; C8-C9-N10-C11 168°; C9-N10-C11-O12 2°", "energy_above_the_lowest_kj_per_mol": 3.8}
{"conformer": "3", "shape": "C1-O2-B3-O4 -175°; O2-B3-O4-H21 4°; O2-B3-C5-C6 68°; C8-C9-N10-C11 -158°; C9-N10-C11-O12 176°", "energy_above_the_lowest_kj_per_mol": 8.1}
{"conformer": "4", "shape": "C1-O2-B3-O4 -175°; O2-B3-O4-H21 -174°; O2-B3-C5-C6 73°; C8-C9-N10-C11 -178°; C9-N10-C11-O12 0°", "energy_above_the_lowest_kj_per_mol": 8.5}
{"conformer": "5", "shape": "C1-O2-B3-O4 -170°; O2-B3-O4-H21 -177°; O2-B3-C5-C6 -104°; C8-C9-N10-C11 0°; C9-N10-C11-O12 0°", "energy_above_the_lowest_kj_per_mol": 10.8}

**C[C@H]1CCC[C@@H](C(=O)Nc2ccnnc2C(N)=O)CO1**

{"conformer": "1", "shape": "C5-C6-C7-O8 -114°; C6-C7-N9-C10 -179°; C7-N9-C10-C11 -6°; N14-C15-C16-N17 -4°; C15-C16-N17-H35 178°; hydrogen bond N9-H···O18 1.87 Å; hydrogen bond N9-H···O20 2.23 Å", "energy_above_the_lowest_kj_per_mol": 0.0}
{"conformer": "2", "shape": "C5-C6-C7-O8 1°; C6-C7-N9-C10 -175°; C7-N9-C10-C11 -4°; N14-C15-C16-N17 0°; C15-C16-N17-H35 0°; hydrogen bond N9-H···O18 1.79 Å", "energy_above_the_lowest_kj_per_mol": 3.7}
{"conformer": "3", "shape": "C5-C6-C7-O8 96°; C6-C7-N9-C10 176°; C7-N9-C10-C11 4°; N14-C15-C16-N17 0°; C15-C16-N17-H35 0°; hydrogen bond N9-H···O18 1.80 Å", "energy_above_the_lowest_kj_per_mol": 4.8}
{"conformer": "4", "shape": "C5-C6-C7-O8 -112°; C6-C7-N9-C10 180°; C7-N9-C10-C11 -2°; N14-C15-C16-N17 0°; C15-C16-N17-H35 180°; hydrogen bond N9-H···O18 1.79 Å", "energy_above_the_lowest_kj_per_mol": 7.0}
{"conformer": "5", "shape": "C5-C6-C7-O8 157°; C6-C7-N9-C10 -175°; C7-N9-C10-C11 -3°; N14-C15-C16-N17 1°; C15-C16-N17-H35 -1°; hydrogen bond N9-H···O18 1.80 Å", "energy_above_the_lowest_kj_per_mol": 7.7}

**CP(C)[N@]1C[C@@H]1CF**

{"conformer": "1", "shape": "C1-P2-N4-C5 165°; C5-C6-C7-F8 -149°", "energy_above_the_lowest_kj_per_mol": 0.0}
{"conformer": "2", "shape": "C1-P2-N4-C5 168°; C5-C6-C7-F8 95°", "energy_above_the_lowest_kj_per_mol": 6.6}
{"conformer": "3", "shape": "C1-P2-N4-C5 64°; C5-C6-C7-F8 -145°", "energy_above_the_lowest_kj_per_mol": 11.5}
{"conformer": "4", "shape": "C1-P2-N4-C5 171°; C5-C6-C7-F8 -2°", "energy_above_the_lowest_kj_per_mol": 12.9}
{"conformer": "5", "shape": "C1-P2-N4-C5 66°; C5-C6-C7-F8 94°", "energy_above_the_lowest_kj_per_mol": 19.6}

**COC(=O)CC(=O)[C@H](O)c1ccc(C)cc1**

{"conformer": "1", "shape": "C1-O2-C3-O4 0°; O2-C3-C5-C6 -168°; C3-C5-C6-O7 -131°; C5-C6-C8-O9 171°; C6-C8-O9-H23 10°; hydrogen bond O9-H···O7 1.98 Å", "energy_above_the_lowest_kj_per_mol": 0.0}
{"conformer": "2", "shape": "C1-O2-C3-O4 0°; O2-C3-C5-C6 -161°; C3-C5-C6-O7 -135°; C5-C6-C8-O9 170°; C6-C8-O9-H23 10°; hydrogen bond O9-H···O7 1.98 Å", "energy_above_the_lowest_kj_per_mol": 0.1}
{"conformer": "3", "shape": "C1-O2-C3-O4 1°; O2-C3-C5-C6 -149°; C3-C5-C6-O7 94°; C5-C6-C8-O9 31°; C6-C8-O9-H23 46°; hydrogen bond O9-H···O4 1.95 Å", "energy_above_the_lowest_kj_per_mol": 0.8}
{"conformer": "4", "shape": "C1-O2-C3-O4 3°; O2-C3-C5-C6 143°; C3-C5-C6-O7 95°; C5-C6-C8-O9 177°; C6-C8-O9-H23 5°; hydrogen bond O9-H···O7 1.98 Å", "energy_above_the_lowest_kj_per_mol": 2.4}
{"conformer": "5", "shape": "C1-O2-C3-O4 -4°; O2-C3-C5-C6 -85°; C3-C5-C6-O7 143°; C5-C6-C8-O9 -160°; C6-C8-O9-H23 -15°; hydrogen bond O9-H···O7 2.02 Å", "energy_above_the_lowest_kj_per_mol": 3.4}